**Computed proton affinities of CC(C)CC(C)(C)C=O (isolated molecules, 298.15 K, machine-learned potential, ±2 kJ/mol)**

ion formed: atom; proton affinity (kJ/mol)
CC(C)CC(C)(C)C=[OH+]: O; 816